## Electron affinities of radicals, calculated (isolated molecules, 298.15 K, ±0.5 kcal/mol)

radical               anion                  electron affinity (kcal/mol)
[C]#CCNS(=O)(=O)CSC   [C-]#CCNS(=O)(=O)CSC   84.7
C#CC[N]S(=O)(=O)CSC   C#CC[N-]S(=O)(=O)CSC   76.5
C#CCNS(=O)(=O)[CH]SC  C#CCNS(=O)(=O)[CH-]SC  54.9